## Conformers (computed, gas phase, atoms numbered as in the SMILES, hydrogens last, machine-learned potential, ±0.4 kJ/mol)

### N#CCC(=C=O)Cc1ccc([N+](=O)[O-])cc1

conformer: shape, ΔE (kJ/mol)
- 1: C2-C3-C4-C5 126°; C3-C4-C7-C8 -57°; C4-C7-C8-C9 105°; C10-C11-N12-O13 2°, 0.0
- 2: C2-C3-C4-C5 118°; C3-C4-C7-C8 176°; C4-C7-C8-C9 91°; C10-C11-N12-O13 179°, 4.4

### C=C[P@@H]CCCl

- 1: C1-C2-P3-C4 -114°; C2-P3-C4-C5 55°; P3-C4-C5-Cl6 -179°, 0.0
- 2: C1-C2-P3-C4 127°; C2-P3-C4-C5 -79°; P3-C4-C5-Cl6 179°, 1.8
- 3: C1-C2-P3-C4 117°; C2-P3-C4-C5 37°; P3-C4-C5-Cl6 61°, 3.2
- 4: C1-C2-P3-C4 75°; C2-P3-C4-C5 55°; P3-C4-C5-Cl6 -178°, 4.0
- 5: C1-C2-P3-C4 124°; C2-P3-C4-C5 -72°; P3-C4-C5-Cl6 -63°, 5.8

### COc1ccc([C@@H](C#N)C[N+](=O)[O-])cc1

- 1: C1-O2-C3-C4 -179°; C5-C6-C7-C8 -41°; C6-C7-C10-N11 63°; C7-C10-N11-O12 50°, 0.0
- 2: C1-O2-C3-C4 -1°; C5-C6-C7-C8 -33°; C6-C7-C10-N11 172°; C7-C10-N11-O12 146°, 3.9
- 3: C1-O2-C3-C4 -1°; C5-C6-C7-C8 146°; C6-C7-C10-N11 174°; C7-C10-N11-O12 -38°, 4.6
- 4: C1-O2-C3-C4 -2°; C5-C6-C7-C8 -32°; C6-C7-C10-N11 -52°; C7-C10-N11-O12 122°, 8.9
- 5: C1-O2-C3-C4 -179°; C5-C6-C7-C8 -32°; C6-C7-C10-N11 -53°; C7-C10-N11-O12 -52°, 10.3

### C#CC/N=C/CCC

- 1: C2-C3-N4-C5 117°; N4-C5-C6-C7 0°; C5-C6-C7-C8 178°, 0.0
- 2: C2-C3-N4-C5 116°; N4-C5-C6-C7 116°; C5-C6-C7-C8 -67°, 0.3
- 3: C2-C3-N4-C5 118°; N4-C5-C6-C7 8°; C5-C6-C7-C8 72°, 0.5
- 4: C2-C3-N4-C5 117°; N4-C5-C6-C7 116°; C5-C6-C7-C8 177°, 0.6
- 5: C2-C3-N4-C5 120°; N4-C5-C6-C7 -115°; C5-C6-C7-C8 -178°, 0.8

### C#CC/N=C\CCC

- 1: C2-C3-N4-C5 70°; N4-C5-C6-C7 -115°; C5-C6-C7-C8 -178°, 0.0
- 2: C2-C3-N4-C5 78°; N4-C5-C6-C7 -135°; C5-C6-C7-C8 66°, 0.6
- 3: C2-C3-N4-C5 75°; N4-C5-C6-C7 118°; C5-C6-C7-C8 -68°, 0.9
- 4: C2-C3-N4-C5 72°; N4-C5-C6-C7 -112°; C5-C6-C7-C8 -63°, 4.1
- 5: C2-C3-N4-C5 82°; N4-C5-C6-C7 95°; C5-C6-C7-C8 62°, 4.9

### CC(C)(C)CCON=O

- 1: C1-C2-C5-C6 61°; C2-C5-C6-O7 -178°; C5-C6-O7-N8 -91°; C6-O7-N8-O9 177°, 0.0
- 2: C1-C2-C5-C6 -58°; C2-C5-C6-O7 -69°; C5-C6-O7-N8 -88°; C6-O7-N8-O9 178°, 2.0
- 3: C1-C2-C5-C6 180°; C2-C5-C6-O7 180°; C5-C6-O7-N8 178°; C6-O7-N8-O9 180°, 2.4
- 4: C1-C2-C5-C6 -176°; C2-C5-C6-O7 80°; C5-C6-O7-N8 -176°; C6-O7-N8-O9 -179°, 4.8